**Reaction enthalpies from bond strengths (calculated, gas phase, 298.15 K, bond dissociation enthalpies in kcal/mol, ±0.6 kcal/mol)**

CN(C)CCc1cccc(N(C)C)c1 + hydrogen, [H][H] -> dimethylamine, CNC + CCc1cccc(N(C)C)c1: ΔH -11.8 kcal/mol
  broken: N-C in CN(C)CCc1cccc(N(C)C)c1 79.6, H-H in hydrogen, [H][H] 104.1
  formed: N-H in dimethylamine, CNC 93.8, C-H in CCc1cccc(N(C)C)c1 101.7